# Electron affinities of radicals, computed (isolated molecules, 298.15 K, ±2 kJ/mol)

| radical | anion | electron affinity (kJ/mol) |
| --- | --- | --- |
| O=C[C](O)C(O)B(O)O | O=C[C-](O)C(O)B(O)O | 193.4 |
| [O]C(C=O)C(O)B(O)O | O=CC([O-])C(O)B(O)O | 329.3 |
| [O]C(B(O)O)C(O)C=O | O=CC(O)C([O-])B(O)O | 296.5 |
| [O]B(O)C(O)C(O)C=O | O=CC(O)C(O)B([O-])O | 351.2 |